**Computed geometry and vibrations (isolated molecules, Å, at the energy minimum)**

CC(=O)C[C@H](CO)Cc1ccco1, C10H14O3:

27
CC(=O)C[C@H](CO)Cc1ccco1 C10H14O3
C 1.9556 -1.3544 1.4290
C 0.4750 -1.2251 1.2077
O -0.2108 -2.1974 0.9534
C -0.0987 0.1662 1.3480
C -1.3606 0.5026 0.5420
C -2.6579 -0.0812 1.1045
O -2.8809 -1.4392 0.8035
C -1.2100 0.1669 -0.9489
C 0.0886 0.6154 -1.5063
C 1.1524 -0.0454 -2.0312
C 2.1461 0.9462 -2.3259
C 1.6097 2.1318 -1.9534
O 0.3572 1.9533 -1.4493
H 2.2378 -2.4008 1.4848
H 2.2487 -0.8317 2.3395
H 2.4735 -0.8720 0.5986
H -0.3023 0.3004 2.4166
H 0.6919 0.8785 1.1043
H -1.4657 1.5880 0.6282
H -3.4983 0.4649 0.6741
H -2.6781 0.0907 2.1879
H -2.0431 -1.9075 0.9245
H -2.0368 0.6243 -1.4962
H -1.2867 -0.9084 -1.0959
H 1.2129 -1.1078 -2.1919
H 3.1180 0.7963 -2.7605
H 1.9627 3.1456 -1.9869

Harmonic vibrations (cm^-1): 32, 57, 71, 87, 102, 144, 157, 196, 241, 281, 296, 346, 405, 439, 477, 565, 612, 631, 658, 662, 744, 762, 782, 817, 825, 877, 894, 899, 913, 940, 963, 1003, 1020, 1029, 1064, 1103, 1139, 1151, 1173, 1186, 1211, 1242, 1245, 1265, 1289, 1292, 1368, 1372, 1390, 1404, 1417, 1424, 1458, 1473, 1479, 1483, 1485, 1519, 1552, 1643, 1760, 2982, 3018, 3035, 3042, 3050, 3072, 3075, 3114, 3124, 3165, 3253, 3265, 3291, 3683
Zero-point energy: 596 kJ/mol
Entropy at 298.15 K (vibrations below 60 cm^-1 counted as 60): 476.3 J/(mol K)
Rotational constants (GHz): 1.193, 0.602, 0.477

C#C[C@H](C=C)N/C=C/C(C)C, C10H15N:

26
C#C[C@H](C=C)N/C=C/C(C)C C10H15N
C -2.7130 0.9231 1.5792
C -2.3139 0.1918 0.7081
C -1.8085 -0.7153 -0.3357
C -2.8328 -1.7267 -0.7818
C -4.0550 -1.8644 -0.2761
N -0.6044 -1.4297 0.0503
C 0.5770 -0.7182 0.2788
C 0.8078 0.5675 -0.0078
C 2.1395 1.2543 0.1276
C 2.5846 1.8019 -1.2290
C 3.2288 0.3759 0.7249
H -3.0562 1.5750 2.3436
H -1.5406 -0.1073 -1.2053
H -2.4848 -2.3781 -1.5738
H -4.4111 -1.2220 0.5171
H -4.7244 -2.6222 -0.6555
H -0.7867 -2.1357 0.7469
H 1.3629 -1.3413 0.6843
H 0.0030 1.1870 -0.3872
H 1.9985 2.1115 0.7951
H 1.8191 2.4438 -1.6649
H 2.7686 0.9802 -1.9226
H 3.5025 2.3831 -1.1340
H 2.9532 0.0071 1.7126
H 3.4311 -0.4831 0.0828
H 4.1547 0.9417 0.8226

Harmonic vibrations (cm^-1): 43, 50, 72, 112, 146, 160, 194, 225, 256, 279, 298, 313, 373, 392, 435, 483, 535, 596, 603, 649, 658, 661, 682, 816, 845, 904, 929, 958, 965, 975, 988, 1003, 1022, 1055, 1102, 1135, 1151, 1211, 1228, 1298, 1318, 1328, 1350, 1358, 1362, 1376, 1403, 1419, 1448, 1495, 1499, 1505, 1510, 1520, 1694, 1722, 2167, 3001, 3025, 3026, 3031, 3101, 3106, 3107, 3113, 3153, 3156, 3175, 3187, 3248, 3461, 3578
Zero-point energy: 591 kJ/mol
Entropy at 298.15 K (vibrations below 60 cm^-1 counted as 60): 467.6 J/(mol K)
Rotational constants (GHz): 2.281, 0.480, 0.451

OB(O)[C@H]1CCC[C@H]1OC(F)(F)F, C6H10BF3O3:

23
OB(O)[C@H]1CCC[C@H]1OC(F)(F)F C6H10BF3O3
O 0.5615 -2.7598 2.0042
B 0.4773 -1.9844 0.8849
O 0.7540 -2.6156 -0.2817
C 0.1471 -0.4300 0.9700
C 1.3993 0.4654 0.8531
C 0.8522 1.8834 0.5943
C -0.6024 1.6911 0.1124
C -0.7749 0.1879 -0.0761
O -0.2633 -0.2059 -1.3898
C -1.1700 -0.2867 -2.3707
F -2.0962 -1.2227 -2.1351
F -0.5401 -0.6034 -3.4897
F -1.8304 0.8588 -2.5689
H 0.3542 -2.2842 2.8070
H 0.6566 -2.0212 -1.0288
H -0.3321 -0.2063 1.9306
H 2.0270 0.4105 1.7404
H 2.0027 0.1345 0.0077
H 1.4521 2.4077 -0.1459
H 0.8736 2.4783 1.5057
H -1.3096 2.0153 0.8761
H -0.8323 2.2381 -0.7975
H -1.8063 -0.1509 -0.0022

Harmonic vibrations (cm^-1): 22, 32, 42, 80, 109, 157, 166, 226, 270, 294, 366, 440, 483, 524, 560, 568, 618, 630, 658, 669, 695, 749, 756, 840, 861, 908, 930, 953, 958, 1003, 1014, 1044, 1060, 1074, 1112, 1160, 1196, 1215, 1246, 1260, 1275, 1286, 1296, 1314, 1342, 1343, 1362, 1398, 1412, 1463, 1488, 1500, 1521, 3006, 3061, 3064, 3074, 3105, 3109, 3121, 3142, 3849, 3907
Zero-point energy: 463 kJ/mol
Entropy at 298.15 K (vibrations below 60 cm^-1 counted as 60): 468.9 J/(mol K)
Rotational constants (GHz): 1.067, 0.612, 0.455

OB(O)[C@H]1CCC[C@@H]1OC(F)(F)F, C6H10BF3O3:

23
OB(O)[C@H]1CCC[C@@H]1OC(F)(F)F C6H10BF3O3
O -2.0206 -0.0315 2.5539
B -1.0012 0.5314 1.8506
O -0.7651 1.8660 2.0009
C -0.1327 -0.3764 0.8948
C -0.6960 -1.7455 0.5125
C 0.1797 -2.2088 -0.6687
C 0.7734 -0.9214 -1.2856
C 0.1512 0.2189 -0.4794
O 1.0312 1.3624 -0.3124
C 1.0656 2.2323 -1.3295
F 1.9477 3.1738 -1.0399
F -0.1181 2.8233 -1.5362
F 1.4168 1.6672 -2.4875
H -2.4670 0.6147 3.1064
H -0.0313 2.1648 1.4586
H 0.8498 -0.5241 1.3638
H -1.7353 -1.6362 0.1982
H -0.6896 -2.4435 1.3459
H -0.3944 -2.7794 -1.3955
H 0.9806 -2.8558 -0.3150
H 1.8532 -0.8802 -1.1469
H 0.5751 -0.8285 -2.3502
H -0.7729 0.5763 -0.9388

Harmonic vibrations (cm^-1): 17, 36, 44, 78, 107, 136, 154, 241, 268, 321, 361, 433, 475, 490, 526, 574, 597, 627, 638, 663, 676, 695, 770, 835, 880, 912, 927, 967, 979, 1033, 1035, 1054, 1078, 1114, 1134, 1170, 1196, 1208, 1252, 1261, 1271, 1300, 1310, 1310, 1335, 1347, 1366, 1412, 1425, 1439, 1495, 1503, 1523, 2992, 3053, 3060, 3065, 3075, 3107, 3123, 3134, 3841, 3846
Zero-point energy: 462 kJ/mol
Entropy at 298.15 K (vibrations below 60 cm^-1 counted as 60): 471.6 J/(mol K)
Rotational constants (GHz): 1.104, 0.577, 0.416

c1nnc(OC[C@]23CCCC[C@H]2CCO3)[nH]1, C11H17N3O2:

33
c1nnc(OC[C@]23CCCC[C@H]2CCO3)[nH]1 C11H17N3O2
C 1.0317 1.7425 4.2618
N 1.3906 2.5513 3.3103
N 1.6004 1.7800 2.1669
C 1.3491 0.5479 2.5028
O 1.4404 -0.5584 1.7706
C 1.5351 -0.3317 0.3550
C 0.1498 -0.4270 -0.2879
C -0.3949 -1.8398 -0.1271
C -1.6494 -2.0942 -0.9477
C -1.3894 -1.7690 -2.4119
C -1.0120 -0.3019 -2.5512
C 0.2187 0.0922 -1.7303
C 0.2348 1.6068 -1.4989
C -0.6418 1.7702 -0.2490
O -0.7449 0.4726 0.3592
N 0.9912 0.4513 3.8079
H 0.8004 2.0260 5.2724
H 2.1840 -1.1168 -0.0280
H 1.9957 0.6383 0.1874
H -0.5715 -2.0158 0.9342
H 0.3842 -2.5396 -0.4439
H -1.9585 -3.1335 -0.8300
H -2.4630 -1.4681 -0.5753
H -0.5792 -2.4019 -2.7885
H -2.2700 -1.9852 -3.0180
H -1.8600 0.3034 -2.2178
H -0.8315 -0.0392 -3.5952
H 1.1261 -0.2619 -2.2262
H 1.2407 1.9778 -1.3117
H -0.1671 2.1486 -2.3541
H -0.2026 2.4643 0.4653
H -1.6537 2.0931 -0.4934
H 0.7167 -0.3826 4.2924

Harmonic vibrations (cm^-1): 33, 38, 66, 115, 139, 177, 200, 226, 256, 313, 338, 356, 363, 395, 445, 478, 480, 552, 596, 645, 667, 703, 726, 730, 772, 811, 819, 829, 873, 892, 915, 928, 949, 957, 978, 1000, 1018, 1034, 1042, 1048, 1060, 1077, 1090, 1099, 1111, 1128, 1177, 1187, 1205, 1231, 1248, 1251, 1256, 1289, 1300, 1306, 1329, 1334, 1368, 1375, 1386, 1389, 1393, 1398, 1407, 1418, 1473, 1480, 1488, 1495, 1497, 1505, 1512, 1534, 1556, 1624, 3014, 3025, 3025, 3040, 3042, 3053, 3069, 3075, 3078, 3083, 3087, 3094, 3102, 3120, 3150, 3278, 3683
Zero-point energy: 747 kJ/mol
Entropy at 298.15 K (vibrations below 60 cm^-1 counted as 60): 482.4 J/(mol K)
Rotational constants (GHz): 1.249, 0.349, 0.311

c1nnc(OC[C@]23CCCC[C@@H]2CCO3)[nH]1, C11H17N3O2:

33
c1nnc(OC[C@]23CCCC[C@@H]2CCO3)[nH]1 C11H17N3O2
C -3.1605 -3.0582 -1.7372
N -1.9944 -3.2130 -2.2887
N -1.2705 -2.0421 -2.0640
C -2.0487 -1.2533 -1.3814
O -1.8218 -0.0130 -0.9581
C -0.4343 0.3648 -0.9238
C 0.0982 0.1662 0.4995
C -0.5471 1.1411 1.4661
C -0.0702 2.5689 1.1597
C 1.4548 2.7001 1.0680
C 2.0983 1.6621 0.1389
C 1.6145 0.2955 0.5832
C 2.0752 -0.9977 -0.0752
C 0.9702 -1.9775 0.3679
O -0.1281 -1.1847 0.8747
N -3.2556 -1.8265 -1.1468
H -3.9555 -3.7814 -1.7374
H -0.4093 1.4053 -1.2317
H 0.1102 -0.2367 -1.6469
H -1.6346 1.0812 1.4124
H -0.2482 0.8514 2.4754
H -0.5176 2.9097 0.2236
H -0.4438 3.2431 1.9312
H 1.7141 3.7105 0.7492
H 1.8807 2.5658 2.0664
H 3.1854 1.7306 0.1999
H 1.8285 1.8524 -0.9035
H 1.8369 0.2057 1.6531
H 2.1109 -0.9087 -1.1608
H 3.0585 -1.3132 0.2675
H 0.6130 -2.5917 -0.4569
H 1.2978 -2.6186 1.1843
H -4.0070 -1.4383 -0.6083

Harmonic vibrations (cm^-1): 32, 41, 66, 118, 154, 185, 219, 228, 260, 331, 342, 345, 373, 434, 461, 479, 493, 509, 580, 612, 666, 673, 706, 730, 773, 817, 819, 847, 852, 883, 911, 932, 951, 960, 966, 992, 1019, 1025, 1034, 1044, 1081, 1090, 1099, 1105, 1114, 1138, 1173, 1185, 1200, 1231, 1247, 1253, 1272, 1285, 1303, 1307, 1320, 1349, 1367, 1371, 1383, 1388, 1390, 1393, 1415, 1419, 1473, 1491, 1492, 1500, 1509, 1513, 1519, 1534, 1556, 1624, 3000, 3024, 3032, 3038, 3045, 3061, 3066, 3076, 3079, 3085, 3098, 3102, 3107, 3123, 3161, 3279, 3683
Zero-point energy: 748 kJ/mol
Entropy at 298.15 K (vibrations below 60 cm^-1 counted as 60): 479.9 J/(mol K)
Rotational constants (GHz): 1.182, 0.360, 0.315